## Calculated tautomeric equilibria (gas phase, 298.15 K, ±3 kJ/mol)

tautomer A                       tautomer B                       ΔH (A to B) (kJ/mol)  ΔG (A to B) (kJ/mol)
CCC1CC(OC(C)=O)CCC1C1CC1         C=C(O)OC1CCC(C2CC2)C(CC)C1       121.3                 126.9
CCC1CCC(Br)CC1C=O                CCC1CCC(Br)CC1=CO                28.9                  29.2
CCC1CCC(C#N)C(C=O)C1             CCC1CCC(C#N)C(=CO)C1             32.1                  31.3
CCC1CCC(C(=O)O)CC1CO             CCC1CCC(=C(O)O)CC1CO             107.9                 105.5
CCC1CCC(C(=O)OC)CC1[N+](=O)[O-]  CCC1CCC(=C(O)OC)CC1=[N+]([O-])O  168.6                 173.2
CCC1CCC(C(=O)OC)CC1[N+](=O)[O-]  CCC1CCC(=C(O)OC)CC1[N+](=O)[O-]  113.7                 112.6
CCC1CCC(C(=O)OC)CC1[N+](=O)[O-]  CCC1CCC(C(=O)OC)CC1=[N+]([O-])O  51.2                  51.1
CCC1CCC(C(N)=O)C(C(=O)O)C1       CCC1CCC(=C(N)O)C(=C(O)O)C1       184.2                 183.3
CCC1CCC(C(N)=O)C(C(=O)O)C1       CCC1CCC(C(=N)O)C(C(=O)O)C1       57.1                  57.8
CCC1CCC(C(N)=O)C(C(=O)O)C1       CCC1CCC(C(N)=O)C(=C(O)O)C1       98.2                  99.4
CCC1CCC(C(N)=O)C(C(=O)O)C1       CCC1CCC(=C(N)O)C(C(=O)O)C1       103.3                 103.4